Bond lengths and angles, calculated (gas phase, atoms numbered as in the SMILES, hydrogens last):

**O=C1[C@H](CF)CC[C@H]1c1ccncc1**

bond: length (Å)
- O1=C2: 1.204
- C2-C3: 1.529
- C3-C4: 1.508
- C4-F5: 1.390
- C3-C6: 1.527
- C6-C7: 1.531
- C7-C8: 1.529
- C8-C9: 1.503
- C9:C10: 1.395
- C10:C11: 1.388
- C11:N12: 1.337
- N12:C13: 1.333
- C13:C14: 1.391
- C8-C2: 1.532
- C14:C9: 1.392
- C3-H15: 1.095
- C4-H16: 1.088
- C4-H17: 1.089
- C6-H18: 1.090
- C6-H19: 1.088
- C7-H20: 1.088
- C7-H21: 1.092
- C8-H22: 1.098
- C10-H23: 1.079
- C11-H24: 1.082
- C13-H25: 1.083
- C14-H26: 1.080

angle: value (degrees)
- O1-C2-C3: 124.4
- O1-C2-C8: 126.9
- C3-C2-C8: 108.7
- C2-C3-C4: 111.5
- C2-C3-C6: 104.6
- C4-C3-C6: 116.4
- C3-C4-F5: 109.2
- C3-C6-C7: 103.8
- C6-C7-C8: 104.0
- C7-C8-C9: 117.6
- C7-C8-C2: 103.1
- C9-C8-C2: 115.3
- C8-C9-C10: 121.2
- C8-C9-C14: 121.7

**COc1ccc(C[C@H](S)CN)cc1**

bond: length (Å)
- C1-O2: 1.413
- O2-C3: 1.361
- C3:C4: 1.391
- C4:C5: 1.396
- C5:C6: 1.389
- C6-C7: 1.504
- C7-C8: 1.533
- C8-S9: 1.828
- C8-C10: 1.523
- C10-N11: 1.458
- C6:C12: 1.399
- C12:C13: 1.384
- C13:C3: 1.396
- C1-H14: 1.091
- C1-H15: 1.085
- C1-H16: 1.092
- C4-H17: 1.079
- C5-H18: 1.082
- C7-H19: 1.089
- C7-H20: 1.091
- C8-H21: 1.091
- S9-H22: 1.339
- C10-H23: 1.092
- C10-H24: 1.097
- N11-H25: 1.013
- N11-H26: 1.011
- C12-H27: 1.083
- C13-H28: 1.081

angle: value (degrees)
- C1-O2-C3: 116.9
- O2-C3-C4: 124.6
- O2-C3-C13: 115.7
- C4-C3-C13: 119.7
- C3-C4-C5: 119.5
- C4-C5-C6: 121.5
- C5-C6-C7: 121.3
- C5-C6-C12: 118.0
- C7-C6-C12: 120.7
- C6-C7-C8: 111.8
- C7-C8-S9: 106.7
- C7-C8-C10: 113.3
- S9-C8-C10: 111.6
- C8-C10-N11: 111.1

**CO/C(CBr)=N/Cc1ccc(F)cc1**

bond: length (Å)
- C1-O2: 1.427
- O2-C3: 1.344
- C3-C4: 1.498
- C4-Br5: 1.947
- C3=N6: 1.267
- N6-C7: 1.458
- C7-C8: 1.512
- C8:C9: 1.394
- C9:C10: 1.391
- C10:C11: 1.382
- C11-F12: 1.344
- C11:C13: 1.383
- C13:C14: 1.390
- C14:C8: 1.394
- C1-H15: 1.087
- C1-H16: 1.087
- C1-H17: 1.084
- C4-H18: 1.084
- C4-H19: 1.083
- C7-H20: 1.090
- C7-H21: 1.094
- C9-H22: 1.083
- C10-H23: 1.080
- C13-H24: 1.080
- C14-H25: 1.081

angle: value (degrees)
- C1-O2-C3: 115.4
- O2-C3-C4: 110.3
- O2-C3-N6: 121.6
- C4-C3-N6: 128.1
- C3-C4-Br5: 110.0
- C3-N6-C7: 117.7
- N6-C7-C8: 113.1
- C7-C8-C9: 119.9
- C7-C8-C14: 121.3
- C9-C8-C14: 118.8
- C8-C9-C10: 121.2
- C9-C10-C11: 118.3
- C10-C11-F12: 118.9
- C10-C11-C13: 122.2

**O=CCN(C=O)CC1CC1**

bond: length (Å)
- O1=C2: 1.205
- C2-C3: 1.508
- C3-N4: 1.437
- N4-C5: 1.358
- C5=O6: 1.215
- N4-C7: 1.454
- C7-C8: 1.503
- C8-C9: 1.505
- C9-C10: 1.502
- C10-C8: 1.501
- C2-H11: 1.105
- C3-H12: 1.092
- C3-H13: 1.093
- C5-H14: 1.099
- C7-H15: 1.091
- C7-H16: 1.093
- C8-H17: 1.082
- C9-H18: 1.081
- C9-H19: 1.079
- C10-H20: 1.080
- C10-H21: 1.078

angle: value (degrees)
- O1-C2-C3: 124.6
- C2-C3-N4: 113.9
- C3-N4-C5: 118.4
- C3-N4-C7: 119.9
- C5-N4-C7: 121.3
- N4-C5-O6: 125.0
- N4-C7-C8: 113.0
- C7-C8-C9: 119.3
- C7-C8-C10: 117.8
- C9-C8-C10: 59.9
- C8-C9-C10: 59.9
- C9-C10-C8: 60.2